Computed heats of reaction (gas phase, 298.15 K, ±2 kJ/mol):

| reaction | type | reaction enthalpy (kJ/mol) | ΔG (kJ/mol) |
| --- | --- | --- | --- |
| C1CCCSCC1 + OO (hydrogen peroxide) → O=S1CCCCCC1 + O (water) | oxidation of the sulfur atom with hydrogen peroxide | -213 | -207 |
| C1CCCSCC1 + ClCl (chlorine) → ClC1CCCSCC1 + Cl (hydrogen chloride) | chlorination of a saturated carbon | -133 | -129 |
| C1CCCSCCC1 + OO (hydrogen peroxide) → O=S1CCCCCCC1 + O (water) | oxidation of the sulfur atom with hydrogen peroxide | -218 | -212 |
| C1CCCSCCC1 + ClCl (chlorine) → ClC1CCCCSCC1 + Cl (hydrogen chloride) | chlorination of a saturated carbon | -135 | -132 |
| C1CCNCNC1 + ClCl (chlorine) → ClC1NCCCCN1 + Cl (hydrogen chloride) | chlorination of a saturated carbon | -160 | -160 |
| C1CCNCNC1 + ClCl (chlorine) → ClC1CCCNCN1 + Cl (hydrogen chloride) | chlorination of a saturated carbon | -157 | -154 |